# Electron affinities of radicals, computed (isolated molecules, 298.15 K, ±0.4 kcal/mol)

radical        anion           electron affinity (kcal/mol)
O=C[C]1CNC1=O  O=C[C-]1CNC1=O  64.9
O=CC1C[N]C1=O  O=CC1C[N-]C1=O  73.1